**Bond dissociation enthalpy by substituent (computed, isolated molecules, 298.15 K, from a machine-learned potential, ±0.02 eV)**

substituent	molecule	product	bond dissociation enthalpy (eV)
H	CC=C=CC	C[C]=C=CC + [H]	3.774
methyl	CC=C=CCC	CC=C=[C]CC + [H]	3.805
2-furyl	CC=C=CCc1ccco1	CC=C=[C]Cc1ccco1 + [H]	3.828
ethynyl	C#CCC=C=CC	C#CC[C]=C=CC + [H]	3.895
cyano	CC=C=CCC#N	CC=C=[C]CC#N + [H]	3.930

substituent	molecule	product	bond dissociation enthalpy (eV)
vinyl	C=CCO[SiH2]c1cccs1	C=C[CH]O[SiH2]c1cccs1 + [H]	3.516
silyl	[SiH3]CO[SiH2]c1cccs1	[SiH3][CH]O[SiH2]c1cccs1 + [H]	3.956
oxiranyl	c1csc([SiH2]OCC2CO2)c1	[CH](O[SiH2]c1cccs1)C1CO1 + [H]	4.140
2-hydroxyethyl	OCCCO[SiH2]c1cccs1	OCC[CH]O[SiH2]c1cccs1 + [H]	4.143
H	CO[SiH2]c1cccs1	[CH2]O[SiH2]c1cccs1 + [H]	4.206

substituent	molecule	product	bond dissociation enthalpy (eV)
vinyl	C=CCOC(=O)CBr	[CH2]C=C + [O]C(=O)CBr	3.234
4-pyridyl	O=C(CBr)OCc1ccncc1	[O]C(=O)CBr + [CH2]c1ccncc1	3.350
carboxy	O=C(O)COC(=O)CBr	[CH2]C(=O)O + [O]C(=O)CBr	3.613
dimethylamino	CN(C)COC(=O)CBr	[CH2]N(C)C + [O]C(=O)CBr	3.776
isopropyl	CC(C)COC(=O)CBr	[CH2]C(C)C + [O]C(=O)CBr	3.963